**Bonds broken and formed (computed, gas phase, 298.15 K, bond dissociation enthalpies in kcal/mol, ±0.7 kcal/mol)**

CN(C)c1cccc(C(=O)OCC(=O)O)c1 + CCl -> C + CN(CCl)c1cccc(C(=O)OCC(=O)O)c1
Broken: H-C in CN(C)c1cccc(C(=O)OCC(=O)O)c1 90.5, C-Cl in CCl 83.6
Formed: H-C in C 104.7, C-Cl in CN(CCl)c1cccc(C(=O)OCC(=O)O)c1 78.0
ΔH = 174.1 - 182.7 = -8.6 kcal/mol